**Bonds broken and formed (calculated, gas phase, 298.15 K, bond dissociation enthalpies in kJ/mol, from a machine-learned potential, ±2 kJ/mol)**

CC(C)C1CCCCC1CN + BrBr → CC(C)C1CCCCC1Br + NCBr: ΔH -60.9 kJ/mol
  broken: C-C in CC(C)C1CCCCC1CN 333.7, Br-Br in BrBr 192.5
  formed: C-Br in CC(C)C1CCCCC1Br 302.0, C-Br in NCBr 285.1